Geometry, calculated (isolated molecules, Å, at the energy minimum)

43
C15H24N4
H -2.233 -0.319 -1.542
C -0.474 0.078 -0.372
H -1.500 -2.105 0.126
H -2.755 0.229 2.108
H -3.093 -0.231 0.447
H -0.497 -3.935 -0.586
H 4.693 -1.019 0.964
C -2.622 1.838 0.731
H -0.520 0.440 1.630
C 1.443 -1.693 -0.156
C -1.264 -0.790 -1.358
H -0.691 -3.500 -2.270
N -3.650 3.562 -0.575
H -0.754 -0.804 -2.323
H 1.653 -3.438 -1.398
H 1.002 -2.066 0.776
C -3.499 2.274 -0.260
H 3.671 1.222 1.432
C 0.992 -2.570 -1.330
C 1.715 0.688 0.702
H -0.568 1.121 -0.715
C -2.022 3.993 1.108
C 1.035 -0.217 -0.334
N -1.872 2.707 1.417
H 3.623 0.851 -0.286
C 2.970 -1.809 -0.059
H 1.412 1.724 0.528
H 1.376 0.420 1.707
C -0.443 -3.098 -1.284
H 1.416 0.087 -1.319
H 3.262 -1.165 1.973
N -1.065 -0.087 0.961
N -1.475 -2.150 -0.885
H 3.227 -2.851 0.148
H -3.010 5.469 -0.113
H -1.424 4.705 1.661
H 3.391 -1.577 -1.044
C 3.230 0.554 0.691
C -2.443 0.379 1.074
H 1.154 -2.006 -2.254
H -4.094 1.561 -0.817
C -2.905 4.419 0.121
C 3.609 -0.892 0.972
SMILES: c1cnc(CN[C@@H]2CNCC[C@H]3CCCC[C@@H]32)cn1